# Computed tautomeric equilibria (gas phase, 298.15 K, ±1.4 to 3 kJ/mol)

| tautomer A | tautomer B | ΔH (A to B) (kJ/mol) | ΔG (A to B) (kJ/mol) | B at equilibrium (%) |
| --- | --- | --- | --- | --- |
| CSc1cccc(C(=O)OCC(C)=O)c1 | CSc1cccc(C(=O)OC=C(C)O)c1 | 36.8 | 36.4 | <1 |
| CSc1cccc(C(=O)OCC(C)=O)c1 | C=C(O)COC(=O)c1cccc(SC)c1 | 38.9 | 42.3 | <1 |
| COC(=O)c1cccc(C(=O)CC#N)c1 | COC(=O)c1cccc(C(O)=CC#N)c1 | 11.7 | 12.5 | <1 |
| CC(=O)c1coc(O)n1 | CC(=O)c1coc(=O)[nH]1 | -47.4 | -48.6 | >99 |
| CC(=O)c1coc(O)n1 | C=C(O)c1coc(=O)[nH]1 | 9.4 | 10.2 | 2 |
| CC(=O)c1coc(O)n1 | C=C(O)c1coc(O)n1 | 45.3 | 48.0 | <1 |
| CC(=O)OCC=NCC=O | C=C(O)OCC=NCC=O | 112.9 | 114.1 | <1 |
| CC(=O)OCC=NCC=O | C=C(O)OCC=NC=CO | 107.0 | 112.6 | <1 |
| CC(=O)OCC=NCC=O | CC(=O)OCC=NC=CO | 9.8 | 13.8 | <1 |
| CC(=O)Oc1ccc(-c2ccc(Cl)cc2)s1 | C=C(O)Oc1ccc(-c2ccc(Cl)cc2)s1 | 100.6 | 102.1 | <1 |
| CC(C)C1C(=O)NC(=O)C1N(C)C | CC(C)C1=C(O)N=C(O)C1N(C)C | 138.1 | 136.7 | <1 |
| CC(C)C1C(=O)NC(=O)C1N(C)C | CC(C)C1=C(O)NC(=O)C1N(C)C | 96.5 | 93.9 | <1 |
| CC(C)C1C(=O)NC(=O)C1N(C)C | CC(C)C1C(O)=NC(=O)C1N(C)C | 68.1 | 68.3 | <1 |
| CC(C)C1C(=O)NC(=O)C1N(C)C | CC(C)C1C(O)=NC(O)=C1N(C)C | 134.9 | 132.0 | <1 |
| O=C(O)N1CC(c2ccccc2)CC1=O | O=C(O)N1CC(c2ccccc2)C=C1O | 88.3 | 87.1 | <1 |
| CC(=O)OC1CCN(C(C)=O)CC1 | C=C(O)OC1CCN(C(C)=O)CC1 | 111.6 | 114.5 | <1 |
| CC(=O)OC1CCN(C(C)=O)CC1 | C=C(O)OC1CCN(C(=C)O)CC1 | 218.4 | 223.4 | <1 |
| CC(=O)OC1CCN(C(C)=O)CC1 | C=C(O)N1CCC(OC(C)=O)CC1 | 98.8 | 99.6 | <1 |
| O=C(c1ccco1)C1CC1 | OC(=C1CC1)c1ccco1 | 97.1 | 95.2 | <1 |
| O=Cc1cc(O)on1 | O=Cc1cc(=O)o[nH]1 | 6.2 | 6.6 | 6 |
| O=Cc1cc(O)on1 | O=CC1=NOC(=O)C1 | -19.2 | -19.7 | >99 |
| CC(C)(C)N1CCC(O)CC1=O | CC(C)(C)N1CCC(O)C=C1O | 93.9 | 92.1 | <1 |
| Nc1nc(F)co1 | N=c1[nH]c(F)co1 | 58.8 | 57.7 | <1 |